Calculated bond dissociation enthalpies (gas phase, 298.15 K, from a machine-learned potential, ±0.03 eV):

CCC(=O)Nc1cccc(C(=O)OC)c1

| bond | radicals formed | bond dissociation enthalpy (eV) |
| --- | --- | --- |
| C-C | methyl radical ([CH3]) + [CH2]C(=O)Nc1cccc(C(=O)OC)c1 | 3.750 |
| C-C | ethyl radical ([CH2]C) + COC(=O)c1cccc(N[C]=O)c1 | 3.789 |
| C-N | CC[C]=O + COC(=O)c1cccc([NH])c1 | 3.644 |
| C-N | CCC([NH])=O + COC(=O)c1c[c]ccc1 | 4.781 |
| C-C | CCC(=O)Nc1c[c]ccc1 + CO[C]=O | 4.687 |
| C-O | CCC(=O)Nc1cccc([C]=O)c1 + methoxy radical (C[O]) | 4.371 |
| C-O | CCC(=O)Nc1cccc(C([O])=O)c1 + methyl radical ([CH3]) | 3.806 |
| C-H | [CH2]CC(=O)Nc1cccc(C(=O)OC)c1 + hydrogen atom ([H]) | 4.415 |
| C-H | C[CH]C(=O)Nc1cccc(C(=O)OC)c1 + hydrogen atom ([H]) | 4.029 |
| N-H | CCC(=O)[N]c1cccc(C(=O)OC)c1 + hydrogen atom ([H]) | 4.218 |
| C-H | CCC(=O)Nc1[c]ccc(C(=O)OC)c1 + hydrogen atom ([H]) | 4.918 |
| C-H | CCC(=O)Nc1c[c]cc(C(=O)OC)c1 + hydrogen atom ([H]) | 4.893 |
| C-H | CCC(=O)Nc1cc[c]c(C(=O)OC)c1 + hydrogen atom ([H]) | 4.964 |
| C-H | [CH2]OC(=O)c1cccc(NC(=O)CC)c1 + hydrogen atom ([H]) | 4.301 |
| C-H | CCC(=O)Nc1[c]c(C(=O)OC)ccc1 + hydrogen atom ([H]) | 4.957 |

Cc1cc(C(N)=O)oc1Cc1ccccc1

| bond | radicals formed | bond dissociation enthalpy (eV) |
| --- | --- | --- |
| C-C | methyl radical ([CH3]) + NC(=O)c1c[c]c(Cc2ccccc2)o1 | 4.804 |
| C-C | Cc1c[c]oc1Cc1ccccc1 + N[C]=O | 4.785 |
| C-N | Cc1cc([C]=O)oc1Cc1ccccc1 + amino radical ([NH2]) | 4.342 |
| C-C | Cc1[c]oc(C(N)=O)c1 + benzyl radical ([CH2]c1ccccc1) | 4.341 |
| C-C | [CH2]c1oc(C(N)=O)cc1C + phenyl radical ([c]1ccccc1) | 3.711 |
| C-H | [CH2]c1cc(C(N)=O)oc1Cc1ccccc1 + hydrogen atom ([H]) | 3.930 |
| C-H | Cc1[c]c(C(N)=O)oc1Cc1ccccc1 + hydrogen atom ([H]) | 5.238 |
| N-H | Cc1cc(C([NH])=O)oc1Cc1ccccc1 + hydrogen atom ([H]) | 4.889 |
| C-H | Cc1cc(C(N)=O)oc1[CH]c1ccccc1 + hydrogen atom ([H]) | 3.359 |
| C-H | Cc1cc(C(N)=O)oc1Cc1[c]cccc1 + hydrogen atom ([H]) | 4.898 |
| C-H | Cc1cc(C(N)=O)oc1Cc1c[c]ccc1 + hydrogen atom ([H]) | 4.883 |
| C-H | Cc1cc(C(N)=O)oc1Cc1cc[c]cc1 + hydrogen atom ([H]) | 4.898 |

OCc1c[nH]c2cc(C3CC3)ccc12

| bond | radicals formed | bond dissociation enthalpy (eV) |
| --- | --- | --- |
| C-O | hydroxyl radical ([OH]) + [CH2]c1c[nH]c2cc(C3CC3)ccc12 | 3.531 |
| C-C | [CH2]O + [c]1c[nH]c2cc(C3CC3)ccc12 | 4.643 |
| C-C | OCc1c[nH]c2c[c]ccc12 + [CH]1CC1 | 4.877 |
| O-H | [O]Cc1c[nH]c2cc(C3CC3)ccc12 + hydrogen atom ([H]) | 4.610 |
| C-H | O[CH]c1c[nH]c2cc(C3CC3)ccc12 + hydrogen atom ([H]) | 3.725 |
| C-H | OCc1[c][nH]c2cc(C3CC3)ccc12 + hydrogen atom ([H]) | 5.169 |
| N-H | OCC1=C[N]c2cc(C3CC3)ccc21 + hydrogen atom ([H]) | 3.919 |
| C-H | OCc1c[nH]c2[c]c(C3CC3)ccc12 + hydrogen atom ([H]) | 4.912 |
| C-H | OCc1c[nH]c2cc([C]3CC3)ccc12 + hydrogen atom ([H]) | 4.199 |
| C-H | OCc1c[nH]c2cc(C3[CH]C3)ccc12 + hydrogen atom ([H]) | 4.725 |
| C-H | OCc1c[nH]c2cc(C3CC3)[c]cc12 + hydrogen atom ([H]) | 4.872 |
| C-H | OCc1c[nH]c2cc(C3CC3)c[c]c12 + hydrogen atom ([H]) | 4.923 |

C=CC(CC#N)NC=CCl

| bond | radicals formed | bond dissociation enthalpy (eV) |
| --- | --- | --- |
| C-C | vinyl radical ([CH]=C) + N#CC[CH]NC=CCl | 4.009 |
| C-C | C=C[CH]NC=CCl + [CH2]C#N | 2.599 |
| C-C | [CH2]C(C=C)NC=CCl + [C]#N | 5.228 |
| C-N | C=C[CH]CC#N + [NH]C=CCl | 2.497 |
| C-N | C=CC([NH])CC#N + [CH]=CCl | 4.419 |
| C-Cl | [CH]=CNC(C=C)CC#N + chlorine atom ([Cl]) | 4.178 |
| C-H | [CH]=CC(CC#N)NC=CCl + hydrogen atom ([H]) | 4.845 |
| C-H | C=[C]C(CC#N)NC=CCl + hydrogen atom ([H]) | 4.773 |
| C-H | C=C[C](CC#N)NC=CCl + hydrogen atom ([H]) | 3.418 |
| C-H | C=CC([CH]C#N)NC=CCl + hydrogen atom ([H]) | 4.088 |
| N-H | C=CC(CC#N)[N]C=CCl + hydrogen atom ([H]) | 3.686 |
| C-H | C=CC(CC#N)N[C]=CCl + hydrogen atom ([H]) | 4.651 |
| C-H | C=CC(CC#N)NC=[C]Cl + hydrogen atom ([H]) | 4.862 |